**Computed isomers (isolated molecules, 298.15 K)**

C9H18OS (±0.2 kcal/mol):

isomer: relative enthalpy (kcal/mol)
- C[S@](=O)[C@H]1CC[C@@H]1C(C)(C)C: 0.0
- C[S@](=O)[C@@H]1CC[C@H]1C(C)(C)C: 1.1
- C[S@](=O)[C@@H]1CC[C@@H]1C(C)(C)C: 4.3
- C[S@](=O)[C@H]1CC[C@H]1C(C)(C)C: 4.3

C10H10O4S (±0.7 kcal/mol):

- CSc1cc(OC(C)=O)cc(C(=O)O)c1: 0.0
- O=Cc1cc(C(=O)O[C@H]2CCSC2)co1: 32.6
- CS(=O)(=O)c1cc2ccc(CO)cc2o1: 42.9
- O=C(OC1OCCO1)[C@H]1Cc2ccsc21: 63.4
- COC(=O)c1cc(OC(C)=O)ccc1S: 10.0

C5H9NOS (±0.18 kcal/mol):

- C1O[C@H]2CNC[C@@H]2S1: 12.8
- C1O[C@H]2CNC[C@H]2S1: 0.0

C9H16S2 (±0.2 kcal/mol):

- C1C[C@H]2CCSC[C@H]2CCS1: 5.3
- C1C[C@H]2CCSC[C@@H]2CCS1: 0.0

C5H6BrNO2 (±0.4 kcal/mol):

- O=CN1C[C@H](Br)CC1=O: 0.0
- O=C1N[C@H](Br)[C@H]1[C@@H]1CO1: 48.5
- CC(=O)[C@H]1NC(=O)[C@@H]1Br: 24.0
- OCCc1cc(Br)on1: 53.4
- O=C[C@H]1CC(=O)N(Br)C1: 34.1
- COCc1cc(Br)on1: 66.2

C15H27N2O2PS (±0.3 kcal/mol):

- CC(=O)CC(=O)N[C@H]1CCC[C@H]1S[C@@]1(P(C)C)CC[C@@H]1N: 1.1
- CC(=O)CC(=O)N[C@H]1CCC[C@H]1S[C@]1(P(C)C)CC[C@H]1N: 2.4
- CC(=O)CC(=O)N[C@H]1CCC[C@@H]1S[C@]1(P(C)C)CC[C@H]1N: 0.0
- CC(=O)CC(=O)N[C@H]1CCC[C@H]1S[C@]1(P(C)C)CC[C@@H]1N: 1.1

C10H14N6O (±0.3 kcal/mol):

- C#C[C@H]1N[C@@](C(N)=O)(N(C)C)Cc2nn[nH]c21: 1.2
- C#C[C@H]1N[C@](C(N)=O)(N(C)C)Cc2nn[nH]c21: 0.0

C10H17F4N2O2P (±0.3 kcal/mol):

- CCN(C(=O)COC(F)(F)F)[C@H]1C[C@@H](F)N1P(C)C: 0.0
- CCN(C(=O)COC(F)(F)F)[C@H]1C[C@H](F)N1P(C)C: 0.3